**Proton affinities of O=C1OCC(Cc2ccccc2)C1CCO, calculated (gas phase, 298.15 K, from a machine-learned potential, ±0.6 kcal/mol)**

ion formed: atom, proton affinity (kcal/mol)
OCCC1C(=[OH+])OCC1Cc1ccccc1: O, 219.3
O=C1[OH+]CC(Cc2ccccc2)C1CCO: O, 192.4